## Heats of reaction (calculated, isolated molecules, 298.15 K, machine-learned potential, ±4 kJ/mol)

reaction: ΔH (kJ/mol)
C#CCC(=O)C1([N+](=O)[O-])OCC(Cl)c2nc(C(C)=O)ccc21 + NO = C#CCC(=O)C1([N+](=O)[O-])OCC(Cl)c2nc(C(C)=NO)ccc21 + O: -47
C#CCC(=O)C1([N+](=O)[O-])OCC(Cl)c2nc(C(C)=O)ccc21 + C = C#CC + CC(=O)c1ccc2c(n1)C(Cl)COC2(C(C)=O)[N+](=O)[O-]: -7
C#CCC(=O)C1([N+](=O)[O-])OCC(Cl)c2nc(C(C)=O)ccc21 + O[N+](=O)[O-] = C#CCC(=O)C1([N+](=O)[O-])OCC(Cl)c2nc(C(C)=O)cc([N+](=O)[O-])c21 + O: -80
C#CCC(=O)C1([N+](=O)[O-])OCC(Cl)c2nc(C(C)=O)ccc21 + CO = C#CCC(O)(OC)C1([N+](=O)[O-])OCC(Cl)c2nc(C(C)=O)ccc21: -45
C#CCC(C)(C)c1cc(N(C)C)c2ccccc2c1O + C = C#CCC(C)c1cc(N(C)C)c2ccccc2c1O + CC: 10
C#CCC(C)(C)c1cc(N(C)C)c2ccccc2c1O + ClCl = C#CC(Cl)C(C)(C)c1cc(N(C)C)c2ccccc2c1O + Cl: -113
C#CCC(C)(C)c1cc(N(C)C)c2ccccc2c1O + O[N+](=O)[O-] = C#CCC(C)(C)c1cc(N(C)C)c2c([N+](=O)[O-])cccc2c1O + O: -100
C#CCC(C)(C)c1cc(N(C)C)c2ccccc2c1O + C = C#CCC(C)C + Cc1cc(N(C)C)c2ccccc2c1O: 3
C#CCC(C)(CN)n1nc(N)c([Si](C)(C)C)n1 + [H][H] = C=CCC(C)(CN)n1nc(N)c([Si](C)(C)C)n1: -164
C#CCC(C)(CN)n1nc(N)c([Si](C)(C)C)n1 + ClCl = C#CCC(C)(C(N)Cl)n1nc(N)c([Si](C)(C)C)n1 + Cl: -137
C#CCC(C)(CN)n1nc(N)c([Si](C)(C)C)n1 + C = C#CCC(CN)n1nc(N)c([Si](C)(C)C)n1 + CC: 28
C#CCC(C)(CN)n1nc(N)c([Si](C)(C)C)n1 + ClCl = C#CCC(C)(CN)n1nc(N)c([Si](C)(C)CCl)n1 + Cl: -109
C#CCC(C)C(Cc1nnsc1NCCl)C(C)(C)CCl + ClCl = C#CCC(C)C(Cc1nnsc1NC(Cl)Cl)C(C)(C)CCl + Cl: -85
C#CCC(C)C(Cc1nnsc1NCCl)C(C)(C)CCl + C = C#CCC + CCC(Cc1nnsc1NCCl)C(C)(C)CCl: 23
C#CCC(C)C(Cc1nnsc1NCCl)C(C)(C)CCl + [H][H] = C=CCC(C)C(Cc1nnsc1NCCl)C(C)(C)CCl: -162
C#CCC(C)C(Cc1nnsc1NCCl)C(C)(C)CCl + ClCl = C#CCC(C)C(Cc1nnsc1NCCl)C(C)(C)C(Cl)Cl + Cl: -105
C#CCC(C)c1cccc([Si](C)(C)C)n1 + ClCl = C#CC(Cl)C(C)c1cccc([Si](C)(C)C)n1 + Cl: -111
C#CCC(C)c1cccc([Si](C)(C)C)n1 + O[N+](=O)[O-] = C#CCC(C)c1ccc([N+](=O)[O-])c([Si](C)(C)C)n1 + O: -119
C#CCC(C)c1cccc([Si](C)(C)C)n1 + C = C#C + CCC(C)c1cccc([Si](C)(C)C)n1: 31
C#CCC(C)c1cccc([Si](C)(C)C)n1 + ClCl = C#CCC(C)c1cc(Cl)cc([Si](C)(C)C)n1 + Cl: -125
C#CCC(Cc1ccn[nH]1)(C1CCCCC1C)N1CCSC1 + ClCl = C#CCC(Cc1ccn[nH]1)(C1C(C)CCCC1Cl)N1CCSC1 + Cl: -106
C#CCC(Cc1ccn[nH]1)(C1CCCCC1C)N1CCSC1 + OO = C#CCC(Cc1ccn[nH]1)(C1CCCCC1C)N1CCS(=O)C1 + O: -217
C#CCC(Cc1ccn[nH]1)(C1CCCCC1C)N1CCSC1 + C = C#CCC(C)(C1CCCCC1C)N1CCSC1 + Cc1ccn[nH]1: 14